A distorted molecule: calculated positions (Å), relaxed positions (Å), forces (kcal/mol/Å, ±0.2) and work on the way back, half of force times distance (kcal/mol); atoms in the order of the SMILES, hydrogens last

COCC(C[S@](C)=O)(OC)OC

{"atoms": ["C", "O", "C", "C", "C", "S", "C", "O", "O", "C", "O", "C", "H", "H", "H", "H", "H", "H", "H", "H", "H", "H", "H", "H", "H", "H", "H", "H"],
 "positions": [[-0.197, 2.568, -1.804], [-0.293, 1.611, -0.771], [0.906, 0.896, -0.611], [0.785, -0.394, 0.015], [-0.113, -1.427, -0.531], [-1.456, -0.952, -1.665], [-2.668, -0.471, -0.435], [-1.916, -2.254, -2.213], [-0.157, -0.065, 1.368], [0.325, 0.987, 2.193], [1.923, -0.769, 0.602], [1.97, -1.974, 1.353], [-0.004, 2.084, -2.765], [0.601, 3.288, -1.599], [-1.148, 3.091, -1.849], [1.298, 0.564, -1.579], [1.672, 1.509, -0.128], [-0.546, -2.162, 0.148], [0.588, -1.93, -1.197], [-2.83, -1.318, 0.228], [-2.308, 0.397, 0.107], [-3.58, -0.247, -0.985], [0.181, 1.954, 1.711], [1.379, 0.845, 2.433], [-0.262, 0.949, 3.105], [1.28, -1.939, 2.195], [2.988, -2.06, 1.719], [1.74, -2.84, 0.732]],
 "relaxed_positions": [[-0.197, 2.568, -1.804], [-0.293, 1.611, -0.771], [0.906, 0.896, -0.611], [0.629, -0.339, 0.241], [-0.113, -1.427, -0.531], [-1.456, -0.952, -1.665], [-2.668, -0.471, -0.435], [-1.916, -2.254, -2.213], [-0.157, -0.065, 1.368], [0.325, 0.987, 2.193], [1.923, -0.769, 0.602], [1.97, -1.974, 1.353], [-0.004, 2.084, -2.765], [0.601, 3.288, -1.599], [-1.148, 3.091, -1.849], [1.298, 0.564, -1.579], [1.672, 1.509, -0.128], [-0.546, -2.162, 0.148], [0.588, -1.93, -1.197], [-2.83, -1.318, 0.228], [-2.308, 0.397, 0.107], [-3.58, -0.247, -0.985], [0.181, 1.954, 1.711], [1.379, 0.845, 2.433], [-0.262, 0.949, 3.105], [1.28, -1.939, 2.195], [2.988, -2.06, 1.719], [1.74, -2.84, 0.732]],
 "forces": [[2.7, 0.0, -2.6], [0.4, -13.7, 6.9], [24.6, 28.9, -50.0], [-95.2, 8.7, 160.9], [12.8, -16.6, -37.7], [-1.0, 0.9, -1.7], [0.3, 0.7, -0.5], [0.9, 1.1, 1.4], [9.6, -0.2, -25.0], [-3.2, -12.6, -15.2], [44.7, -5.3, -21.3], [-5.1, -6.1, -0.1], [-0.1, 0.4, 0.2], [-0.2, -0.2, 0.0], [0.0, -0.6, 1.0], [6.0, 17.8, -15.4], [-1.2, -4.5, 1.8], [6.7, 7.6, 6.6], [-8.4, -16.2, -11.5], [0.2, 0.0, 0.3], [1.1, -0.9, 0.6], [0.3, -0.5, -0.6], [0.6, 3.7, 1.4], [3.4, 1.4, 2.3], [0.1, 0.8, 2.6], [-0.7, 2.7, -2.9], [0.0, 1.8, -1.8], [0.4, 0.7, 0.0]],
 "work": [[0.0], [0.0], [0.0], [25.8], [0.0], [0.0], [0.0], [0.0], [0.0], [0.0], [0.0], [0.0], [0.0], [0.0], [0.0], [0.0], [0.0], [0.0], [0.0], [0.0], [0.0], [0.0], [0.0], [0.0], [0.0], [0.0], [0.0], [0.0]]}

Sum of the work: 25.8 kcal/mol. Energy above the relaxed shape: 30.3 kcal/mol